Computed electron affinities of radicals (isolated molecules, 298.15 K, ±0.02 eV)

radical: anion; electron affinity (eV)
C=CC[C]1CC1=O: C=CC[C-]1CC1=O; 1.929
CC#C[C]1CC1=O: CC#C[C-]1CC1=O; 2.131
[CH2]C(=O)CC1CC1=O: [CH2-]C(=O)CC1CC1=O; 2.223
CC(=O)[CH]C1CC1=O: CC(=O)[CH-]C1CC1=O; 2.068
CC(=O)C[C]1CC1=O: CC(=O)C[C-]1CC1=O; 2.266
CC(=O)N[C]1CC1=O: CC(=O)N[C-]1CC1=O; 2.027